Relaxed molecules: calculated positions (Å); atoms in no particular order

atom x y z
C1 -0.93 -1.93 -1.49
H2 -4.39 -1.74 2.08
H3 0.74 0.45 1.15
H4 -1.25 1.02 0.13
C5 0.67 -0.04 -1.53
N6 2.04 1.98 1.22
H7 2.56 3.09 -0.52
H8 5.77 0.85 0.69
H9 -5.32 -1.04 0.73
H10 -2.34 -3.55 -1.38
C11 1.51 0.77 -0.86
C12 -4.90 -1.96 1.14
H13 4.06 0.45 1.25
C14 -2.62 -0.61 0.27
H15 -5.70 -2.67 1.33
C16 -0.57 -0.65 -1.05
C17 4.33 2.35 0.39
C18 4.74 1.15 0.80
C19 -2.08 -2.55 -1.05
H20 2.95 3.82 1.02
C21 -1.45 0.01 -0.18
O22 -4.03 -2.59 0.22
H23 -0.27 -2.45 -2.18
H24 2.38 1.13 -1.38
C25 1.40 1.08 0.56
C26 -2.93 -1.90 -0.16
H27 0.94 -0.31 -2.55
C28 2.92 2.87 0.49
H29 -3.28 -0.07 0.93
H30 5.04 3.04 -0.05

Bonds of each atom but hydrogen, with their lengths:
C1: C16 1.40, C19 1.38, H23 1.09
C5: C11 1.35, C16 1.46, H27 1.09
N6: C25 1.29, C28 1.45
C11: C5 1.35, H24 1.08, C25 1.46
C12: H2 1.09, H9 1.09, H15 1.09, O22 1.41
C14: C21 1.40, C26 1.39, H29 1.08
C16: C1 1.40, C5 1.46, C21 1.40
C17: C18 1.33, C28 1.51, H30 1.08
C18: H8 1.08, H13 1.07, C17 1.33
C19: C1 1.38, H10 1.08, C26 1.39
C21: H4 1.08, C14 1.40, C16 1.40
O22: C12 1.41, C26 1.35
C25: H3 1.09, N6 1.29, C11 1.46
C26: C14 1.39, C19 1.39, O22 1.35
C28: N6 1.45, H7 1.09, C17 1.51, H20 1.09

Double bonds: C5=C11, N6=C25, C17=C18
Aromatic bonds: C1:C16, C1:C19, C14:C21, C14:C26, C16:C21, C19:C26

SMILES: C=CC/N=C\C=C/c1ccc(OC)cc1

Atoms in the order of the SMILES: C18, C17, C28, N6, C25, C11, C5, C16, C1, C19, C26, O22, C12, C14, C21

atom x y z
O1 -1.76 -0.82 -2.38
H2 -1.64 -2.03 2.40
C3 -1.09 -1.32 -0.23
H4 0.66 -0.33 3.23
H5 1.98 2.15 -3.62
H6 1.35 -2.45 2.89
H7 0.37 3.73 0.03
H8 1.82 3.99 -1.96
C9 -1.01 -0.50 -1.29
H10 0.05 -2.95 3.98
O11 0.66 -0.47 1.14
H12 -1.71 -0.08 -3.00
C13 0.61 0.88 -2.56
C14 1.34 2.05 -2.75
H15 -0.90 1.64 0.37
C16 -0.19 0.73 -1.43
H17 -1.80 -2.14 -0.30
H18 0.69 0.07 -3.28
C19 -0.28 1.76 -0.50
C20 0.34 -2.21 3.23
O21 0.33 -0.95 3.88
H22 -0.65 -3.25 1.62
C23 -0.26 -1.25 0.98
C24 1.25 3.07 -1.81
C25 0.44 2.93 -0.69
C26 -0.62 -2.25 2.06

Bonds of each atom but hydrogen, with their lengths:
O1: C9 1.36, H12 0.97
C3: C9 1.34, H17 1.09, C23 1.47
C9: O1 1.36, C3 1.34, C16 1.48
O11: C23 1.22
C13: C14 1.39, C16 1.39, H18 1.09
C14: H5 1.08, C13 1.39, C24 1.39
C16: C9 1.48, C13 1.39, C19 1.39
C19: H15 1.08, C16 1.39, C25 1.39
C20: H6 1.09, H10 1.09, O21 1.42, C26 1.51
O21: H4 0.96, C20 1.42
C23: C3 1.47, O11 1.22, C26 1.52
C24: H8 1.09, C14 1.39, C25 1.39
C25: H7 1.08, C19 1.39, C24 1.39
C26: H2 1.10, C20 1.51, H22 1.09, C23 1.52

Double bonds: C3=C9, O11=C23
Aromatic bonds: C13:C14, C13:C16, C14:C24, C16:C19, C19:C25, C24:C25

SMILES: O=C(/C=C(/O)c1ccccc1)CCO

Atoms in the order of the SMILES: O11, C23, C3, C9, O1, C16, C13, C14, C24, C25, C19, C26, C20, O21

atom x y z
C1 -1.49 0.34 -0.64
H2 0.04 -5.23 1.60
C3 -0.35 2.38 0.21
H4 0.63 -4.26 -0.52
Si5 0.97 -4.31 0.92
H6 0.58 0.81 -0.89
S7 0.34 0.07 1.39
H8 -1.11 2.60 0.94
H9 1.10 -2.41 2.64
H10 1.82 2.77 -0.01
C11 0.48 -1.57 0.83
H12 0.94 4.02 0.98
H13 -2.56 -0.67 -2.15
H14 2.33 -4.87 1.08
C15 -1.61 -0.27 -1.82
H16 -0.76 -0.38 -2.49
H17 -2.34 0.44 0.02
H18 0.13 3.03 -1.85
C19 -0.13 3.40 -0.87
H20 -0.76 4.28 -0.87
C21 0.86 -2.60 1.60
H22 0.22 -1.72 -0.21
C23 -0.21 0.92 -0.14
C24 0.88 3.25 0.23

Bonds of each atom but hydrogen, with their lengths:
C1: C15 1.33, H17 1.08, C23 1.49
C3: H8 1.08, C19 1.50, C23 1.51, C24 1.51
Si5: H2 1.47, H4 1.48, H14 1.48, C21 1.84
S7: C11 1.74, C23 1.83
C11: S7 1.74, C21 1.34, H22 1.08
C15: C1 1.33, H13 1.08, H16 1.09
C19: C3 1.50, H18 1.08, H20 1.08, C24 1.50
C21: Si5 1.84, H9 1.08, C11 1.34
C23: C1 1.49, C3 1.51, H6 1.09, S7 1.83
C24: C3 1.51, H10 1.08, H12 1.08, C19 1.50

Double bonds: C1=C15, C11=C21

SMILES: C=C[C@H](S/C=C/[SiH3])C1CC1

Atoms in the order of the SMILES: C15, C1, C23, S7, C11, C21, Si5, C3, C24, C19